Conformers of NC(=O)[C@H]1C[C@H](F)CC[C@H]1CO, calculated (gas phase, atoms numbered as in the SMILES, hydrogens last, ±0.4 kJ/mol)

conformer	shape	energy above the lowest (kJ/mol)
1	H13-N1-C2-O3 -165°; N1-C2-C4-C5 146°; C9-C10-C11-O12 175°; C10-C11-O12-H26 68°; C2 on C4 axial; F7 on C6 equatorial; C11 on C10 equatorial; hydrogen bond N1-H···O12 2.17 Å	0.0
2	H13-N1-C2-O3 -9°; N1-C2-C4-C5 144°; C9-C10-C11-O12 177°; C10-C11-O12-H26 164°; C2 on C4 axial; F7 on C6 equatorial; C11 on C10 equatorial; hydrogen bond N1-H···O12 2.22 Å	0.7
3	H13-N1-C2-O3 9°; N1-C2-C4-C5 159°; C9-C10-C11-O12 -58°; C10-C11-O12-H26 -72°; C2 on C4 equatorial; F7 on C6 axial; C11 on C10 axial	12.9
4	H13-N1-C2-O3 1°; N1-C2-C4-C5 118°; C9-C10-C11-O12 -64°; C10-C11-O12-H26 73°; C2 on C4 axial; F7 on C6 equatorial; C11 on C10 equatorial	13.3